Tautomers, computed (isolated molecules, 298.15 K, ±3 kJ/mol)

| tautomer A | tautomer B | ΔH (A to B) (kJ/mol) | ΔG (A to B) (kJ/mol) |
| --- | --- | --- | --- |
| CSc1cccc(S(=O)(=O)NCC=O)c1 | CSc1cccc(S(=O)(=O)NC=CO)c1 | 16 | 18 |